**Computed conformers of CC(=O)Nc1ccc(C)cc1 (gas phase, atoms numbered as in the SMILES, hydrogens last, ±0.1 kcal/mol)**

conformer	shape	relative energy (kcal/mol)
1	C1-C2-N4-C5 176°; C2-N4-C5-C6 -177°	0.00
2	C1-C2-N4-C5 -2°; C2-N4-C5-C6 -128°	2.14